Computed reaction enthalpies from bond strengths (isolated molecules, 298.15 K, bond dissociation enthalpies in kcal/mol, from a machine-learned potential, ±0.6 kcal/mol)

CC(=O)Oc1ccc2c(CN)c[nH]c2c1 + S → CC(=O)OS + NCc1c[nH]c2ccccc12
Broken: O-C in CC(=O)Oc1ccc2c(CN)c[nH]c2c1 99.9, S-H in S 90.9
Formed: O-S in CC(=O)OS 61.0, C-H in NCc1c[nH]c2ccccc12 112.9
ΔH = 190.8 - 173.9 = 16.9 kcal/mol